Computed geometry (isolated molecules, Å, at the energy minimum):

COC(C)(S)OC, C4H10O2S

17
C4H10O2S
H -0.627 -1.547 1.296
O -0.014 -0.614 -0.972
H 1.653 0.536 -1.451
S -1.692 1.487 -0.619
H -1.693 -0.210 1.806
C -0.565 0.184 0.029
C 0.794 0.062 -1.926
H 1.131 -0.700 -2.620
H -2.123 -1.228 0.420
C 1.384 0.226 1.383
H 0.980 -0.178 2.312
C -1.300 -0.762 0.956
H 0.218 0.821 -2.454
H -2.506 0.617 -1.226
O 0.402 0.968 0.674
H 1.778 -0.588 0.775
H 2.180 0.926 1.616

Rotational constants (GHz): 2.525, 1.944, 1.588

COC(C=O)(Cc1ccc([N+](=O)[O-])cc1)OC, C11H13NO5

30
C11H13NO5
H -0.862 -3.417 -0.545
H 0.400 -0.585 2.272
H -4.077 -1.477 2.287
H 0.295 2.611 0.542
C 0.192 0.853 -0.683
H 2.769 -0.307 -2.590
C -2.998 -1.362 2.283
C -1.427 -2.496 -0.440
O 4.711 2.734 -1.205
O -0.819 0.976 2.685
C -0.502 0.006 2.047
C 2.213 0.315 -1.908
C 2.814 1.433 -1.351
H -2.448 -2.723 -0.136
C 2.147 2.271 -0.473
H -1.729 1.431 0.064
H -2.687 -0.857 3.197
H -1.793 0.155 -1.141
H 0.418 -0.836 -1.993
C -1.325 -0.487 0.845
O 4.769 0.990 -2.488
C -1.225 0.535 -0.293
H -1.456 -1.984 -1.403
C 0.831 1.971 -0.145
H 2.652 3.132 -0.066
H -2.526 -2.344 2.230
O -2.686 -0.578 1.137
C 0.898 0.033 -1.565
N 4.204 1.743 -1.709
O -0.751 -1.734 0.547

Rotational constants (GHz): 1.154, 0.229, 0.206

COC(C=O)(Cc1ccccc1)OC, C11H14O3

28
C11H14O3
C -0.576 0.108 1.792
O 0.015 0.295 2.824
C 0.692 -2.675 -1.806
C 0.905 0.733 -0.122
C -1.739 1.534 -1.354
H -1.255 -0.747 1.644
C 0.516 -1.321 -1.547
H -1.367 3.924 1.750
H -0.087 -0.724 -2.218
H -1.417 2.439 2.720
C 1.874 -1.520 0.421
H -2.681 1.224 -1.794
H -0.941 1.385 -2.083
C 1.106 -0.727 -0.431
H 0.958 1.342 -1.024
H 2.333 -1.072 1.292
C 1.461 -3.457 -0.951
C -1.461 2.844 1.709
C 2.052 -2.876 0.164
C -0.426 1.032 0.575
O -0.367 2.380 0.927
H 0.229 -3.120 -2.676
H -2.414 2.578 1.250
H -1.783 2.592 -1.096
H 1.598 -4.510 -1.152
H 1.684 1.085 0.553
H 2.654 -3.474 0.834
O -1.560 0.728 -0.202

Rotational constants (GHz): 1.335, 0.471, 0.390